**Calculated conformers (gas phase, atoms numbered as in the SMILES, hydrogens last, ±0.1 kcal/mol)**

CC(=O)NCO/C=C\C1CCC1:

| conformer | shape | ΔE (kcal/mol) |
| --- | --- | --- |
| 1 | C1-C2-N4-C5 175°; C2-N4-C5-O6 -98°; N4-C5-O6-C7 72°; C5-O6-C7-C8 -165°; C7-C8-C9-C10 -128° | 0.00 |
| 2 | C1-C2-N4-C5 174°; C2-N4-C5-O6 -98°; N4-C5-O6-C7 71°; C5-O6-C7-C8 -168°; C7-C8-C9-C10 -123° | 0.01 |
| 3 | C1-C2-N4-C5 178°; C2-N4-C5-O6 -100°; N4-C5-O6-C7 71°; C5-O6-C7-C8 -169°; C7-C8-C9-C10 130° | 0.02 |
| 4 | C1-C2-N4-C5 176°; C2-N4-C5-O6 -99°; N4-C5-O6-C7 70°; C5-O6-C7-C8 -163°; C7-C8-C9-C10 -54° | 1.38 |
| 5 | C1-C2-N4-C5 -15°; C2-N4-C5-O6 -70°; N4-C5-O6-C7 -72°; C5-O6-C7-C8 153°; C7-C8-C9-C10 125° | 2.29 |

O=[N+]([O-])[C@]12CCCCN[C@@H]1NCCC2:

| conformer | shape | ΔE (kcal/mol) |
| --- | --- | --- |
| 1 | O1-N2-C4-C5 77°; N2 on C4 axial; C5 on C4 equatorial; N9 on C10 equatorial; hydrogen bond N9-H···O1 2.04 Å | 0.00 |
| 2 | O1-N2-C4-C5 -13°; N2 on C4 axial; C5 on C4 equatorial; N9 on C10 equatorial; hydrogen bond N11-H···O3 2.17 Å | 0.74 |
| 3 | O1-N2-C4-C5 -111°; N2 on C4 axial; C5 on C4 equatorial; N9 on C10 equatorial; hydrogen bond N9-H···O3 2.29 Å | 2.57 |
| 4 | O1-N2-C4-C5 -50°; N2 on C4 axial; C5 on C4 equatorial; N9 on C10 equatorial | 4.15 |
| 5 | O1-N2-C4-C5 -13°; N2 on C4 axial; C5 on C4 equatorial; N9 on C10 equatorial | 5.09 |

CC(=O)NCN(C)c1occ(C)c1/C=N/O:

| conformer | shape | ΔE (kcal/mol) |
| --- | --- | --- |
| 1 | C1-C2-N4-C5 -176°; C2-N4-C5-N6 98°; N4-C5-N6-C7 -59°; C5-N6-C8-O9 -49°; C11-C13-C14-N15 -5° | 0.00 |
| 2 | C1-C2-N4-C5 176°; C2-N4-C5-N6 -93°; N4-C5-N6-C7 79°; C5-N6-C8-O9 -4°; C11-C13-C14-N15 4° | 0.99 |
| 3 | C1-C2-N4-C5 178°; C2-N4-C5-N6 101°; N4-C5-N6-C7 -75°; C5-N6-C8-O9 -11°; C11-C13-C14-N15 -10° | 1.12 |
| 4 | C1-C2-N4-C5 180°; C2-N4-C5-N6 -105°; N4-C5-N6-C7 71°; C5-N6-C8-O9 -71°; C11-C13-C14-N15 3° | 1.86 |
| 5 | C1-C2-N4-C5 174°; C2-N4-C5-N6 -102°; N4-C5-N6-C7 73°; C5-N6-C8-O9 -70°; C11-C13-C14-N15 3° | 1.90 |

CN[C@@H]1CC[C@@H](C(=O)N[C@H]2NCC[C@H]3OCC[C@H]23)CC1:

| conformer | shape | ΔE (kcal/mol) |
| --- | --- | --- |
| 1 | C1-N2-C3-C4 -167°; C5-C6-C7-O8 61°; C6-C7-N9-C10 180°; C7-N9-C10-N11 65° | 0.00 |
| 2 | C1-N2-C3-C4 -63°; C5-C6-C7-O8 64°; C6-C7-N9-C10 18°; C7-N9-C10-N11 -71°; N2 on C3 equatorial; C7 on C6 equatorial; N9 on C10 equatorial; O15 on C14 equatorial; C17 on C18 equatorial | 0.94 |
| 3 | C1-N2-C3-C4 -172°; C5-C6-C7-O8 27°; C6-C7-N9-C10 178°; C7-N9-C10-N11 -61° | 2.51 |
| 4 | C1-N2-C3-C4 -175°; C5-C6-C7-O8 27°; C6-C7-N9-C10 -22°; C7-N9-C10-N11 -69°; N2 on C3 equatorial; C7 on C6 equatorial; N9 on C10 equatorial; O15 on C14 equatorial; C17 on C18 equatorial | 3.38 |
| 5 | C1-N2-C3-C4 66°; C5-C6-C7-O8 -167°; C6-C7-N9-C10 -175°; C7-N9-C10-N11 159° | 3.71 |

CN[C@@H]1CC[C@@H](C(=O)N[C@H]2NCC[C@H]3OCC[C@@H]23)CC1:

| conformer | shape | ΔE (kcal/mol) |
| --- | --- | --- |
| 1 | C1-N2-C3-C4 -73°; C5-C6-C7-O8 36°; C6-C7-N9-C10 -168°; C7-N9-C10-N11 66°; N2 on C3 equatorial; C7 on C6 equatorial; N9 on C10 axial; O15 on C14 axial; C17 on C18 equatorial; hydrogen bond N9-H···O15 2.15 Å | 0.00 |
| 2 | C1-N2-C3-C4 -73°; C5-C6-C7-O8 -171°; C6-C7-N9-C10 -173°; C7-N9-C10-N11 68°; N2 on C3 equatorial; C7 on C6 equatorial; N9 on C10 axial; O15 on C14 axial; C17 on C18 equatorial; hydrogen bond N9-H···O15 2.13 Å | 0.39 |
| 3 | C1-N2-C3-C4 -167°; C5-C6-C7-O8 48°; C6-C7-N9-C10 -178°; C7-N9-C10-N11 154° | 5.11 |
| 4 | C1-N2-C3-C4 -167°; C5-C6-C7-O8 69°; C6-C7-N9-C10 -174°; C7-N9-C10-N11 73° | 5.40 |
| 5 | C1-N2-C3-C4 -73°; C5-C6-C7-O8 -175°; C6-C7-N9-C10 175°; C7-N9-C10-N11 161° | 5.85 |

C=Cc1c(S(N)(=O)=O)ccc(Cl)c1NC:

| conformer | shape | ΔE (kcal/mol) |
| --- | --- | --- |
| 1 | C1-C2-C3-C4 59°; C3-C4-S5-N6 53°; C4-S5-N6-H19 -103°; C11-C13-N14-C15 -109° | 0.00 |
| 2 | C1-C2-C3-C4 117°; C3-C4-S5-N6 -67°; C4-S5-N6-H19 109°; C11-C13-N14-C15 -71° | 0.75 |
| 3 | C1-C2-C3-C4 -113°; C3-C4-S5-N6 69°; C4-S5-N6-H19 -112°; C11-C13-N14-C15 -54° | 0.75 |
| 4 | C1-C2-C3-C4 -80°; C3-C4-S5-N6 -53°; C4-S5-N6-H19 117°; C11-C13-N14-C15 71° | 1.95 |